**Enthalpies of homolysis, calculated (isolated molecules, 298.15 K, some bonds left out, ±2 kJ/mol)**

CP(C)c1ccccn1 (2-dimethylphosphinopyridine):

bond: radicals formed; enthalpy of homolysis (kJ/mol)
C-H: CP(C)c1[c]cccn1 + [H] (hydrogen atom); 473.8
C-H: CP(C)c1cc[c]cn1 + [H] (hydrogen atom); 473.5
C-H: CP(C)c1c[c]ccn1 + [H] (hydrogen atom); 467.1
C-H: CP(C)c1ccc[c]n1 + [H] (hydrogen atom); 446.7
C-H: [CH2]P(C)c1ccccn1 + [H] (hydrogen atom); 410.0
C-P: C[P]C + [c]1ccccn1; 337.0
C-P: [CH3] (methyl radical) + C[P]c1ccccn1; 296.7

C=C(C)C(CO)CCO:

C-H: [CH]=C(C)C(CO)CCO + [H] (hydrogen atom); 467.1
O-H: C=C(C)C(C[O])CCO + [H] (hydrogen atom); 443.0
O-H: C=C(C)C(CO)CC[O] + [H] (hydrogen atom); 440.3
C-H: C=C(C)C([CH]CO)CO + [H] (hydrogen atom); 417.9
C-C: C=[C]C(CO)CCO + [CH3] (methyl radical); 413.1
C-C: C=[C]C + OC[CH]CCO; 401.4
C-O: [CH2]C(CCO)C(=C)C + [OH] (hydroxyl radical); 395.5
C-H: C=C(C)C([CH]O)CCO + [H] (hydrogen atom); 394.9
C-H: C=C(C)C(CO)C[CH]O + [H] (hydrogen atom); 393.8
C-O: [CH2]CC(CO)C(=C)C + [OH] (hydroxyl radical); 392.1
C-H: [CH2]C(=C)C(CO)CCO + [H] (hydrogen atom); 370.2
C-C: [CH2]C(CO)C(=C)C + [CH2]O; 363.1
C-H: C=C(C)[C](CO)CCO + [H] (hydrogen atom); 355.0
C-C: C=C(C)[CH]CO + [CH2]CO; 326.6
C-C: C=C(C)[CH]CCO + [CH2]O; 303.7

C=Cc1ccc(S)c(C)c1:

C-C: [CH]=C (vinyl radical) + Cc1c[c]ccc1S; 485.0
C-H: C=Cc1[c]cc(S)c(C)c1 + [H] (hydrogen atom); 470.6
C-H: C=Cc1c[c]c(S)c(C)c1 + [H] (hydrogen atom); 468.1
C-H: C=Cc1[c]c(C)c(S)cc1 + [H] (hydrogen atom); 467.9
C-H: [CH]=Cc1ccc(S)c(C)c1 + [H] (hydrogen atom); 464.1
C-C: C=Cc1c[c]c(S)cc1 + [CH3] (methyl radical); 434.3
C-H: C=[C]c1ccc(S)c(C)c1 + [H] (hydrogen atom); 430.0
C-H: [CH2]c1cc(C=C)ccc1S + [H] (hydrogen atom); 375.4
C-S: C=Cc1cc[c]c(C)c1 + [SH] (sulfanyl radical); 369.5
S-H: C=Cc1ccc([S])c(C)c1 + [H] (hydrogen atom); 329.2

COC1CC1=O:

C-H: [CH2]OC1CC1=O + [H] (hydrogen atom); 407.8
C-H: CO[C]1CC1=O + [H] (hydrogen atom); 375.4

O=C(OCCl)C(O)Br:

O-H: [O]C(Br)C(=O)OCCl + [H] (hydrogen atom); 468.0
C-H: O=C(O[CH]Cl)C(O)Br + [H] (hydrogen atom); 414.6
C-O: O=[C]C(O)Br + [O]CCl; 408.6
C-O: O=C([CH]Br)OCCl + [OH] (hydroxyl radical); 380.9
C-C: O=[C]OCCl + O[CH]Br; 371.6
C-H: O=C(OCCl)[C](O)Br + [H] (hydrogen atom); 367.2
C-Cl: [CH2]OC(=O)C(O)Br + [Cl] (chlorine atom); 343.7
C-Br: O=C([CH]O)OCCl + [Br] (bromine atom); 227.7

C=C(C)CC(=O)ON=Cc1ccc(C)cc1:

C-H: C=C(C)CC(=O)ON=Cc1[c]cc(C)cc1 + [H] (hydrogen atom); 472.7
C-C: [CH]=NOC(=O)CC(=C)C + Cc1cc[c]cc1; 472.2
C-H: C=C(C)CC(=O)ON=Cc1c[c]c(C)cc1 + [H] (hydrogen atom); 471.4
C-H: [CH]=C(C)CC(=O)ON=Cc1ccc(C)cc1 + [H] (hydrogen atom); 469.8
C-C: C=C(C)CC(=O)ON=Cc1cc[c]cc1 + [CH3] (methyl radical); 434.1
C-H: C=C(C)CC(=O)ON=[C]c1ccc(C)cc1 + [H] (hydrogen atom); 431.5
C-C: C=[C]CC(=O)ON=Cc1ccc(C)cc1 + [CH3] (methyl radical); 420.5
C-C: C=[C]C + [CH2]C(=O)ON=Cc1ccc(C)cc1; 394.1
C-H: [CH2]C(=C)CC(=O)ON=Cc1ccc(C)cc1 + [H] (hydrogen atom); 372.1
C-H: [CH2]c1ccc(C=NOC(=O)CC(=C)C)cc1 + [H] (hydrogen atom); 368.7
C-H: C=C(C)[CH]C(=O)ON=Cc1ccc(C)cc1 + [H] (hydrogen atom); 352.3
C-C: [CH2]C(=C)C + Cc1ccc(C=NO[C]=O)cc1; 324.5
C-O: C=C(C)C[C]=O + Cc1ccc(C=N[O])cc1; 298.6
N-O: C=C(C)CC([O])=O + Cc1ccc(C=[N])cc1; 216.0